Calculated reaction energies (isolated molecules, 298.15 K, ±0.8 kcal/mol)

reaction: type; reaction enthalpy (kcal/mol); Gibbs energy of reaction (kcal/mol)
CN(C)c1ccc2ccc(S(C)=O)nc2c1 + water, O = CSc1ccc2ccc(N(C)C)cc2n1 + hydrogen peroxide, OO: reverse of the oxidation of the sulfur atom with hydrogen peroxide; 48.2; 46.7
CN(C)c1ccc2ccc(SCCl)nc2c1 + hydrogen chloride, Cl = CSc1ccc2ccc(N(C)C)cc2n1 + chlorine, ClCl: reverse of the chlorination of a saturated carbon; 26.2; 25.2
CSc1cc([N+](=O)[O-])c2ccc(N(C)C)cc2n1 + water, O = CSc1ccc2ccc(N(C)C)cc2n1 + nitric acid, O[N+](=O)[O-]: reverse of the nitration of the aromatic ring with nitric acid; 26.1; 24.8
CSc1ccc2ccc(N(C)C)c([N+](=O)[O-])c2n1 + water, O = CSc1ccc2ccc(N(C)C)cc2n1 + nitric acid, O[N+](=O)[O-]: reverse of the nitration of the aromatic ring with nitric acid; 23.1; 21.2
COC(=O)N1CCN([N+](=O)[O-])C(Cl)C1 + hydrogen chloride, Cl = COC(=O)N1CCN([N+](=O)[O-])CC1 + chlorine, ClCl: reverse of the chlorination of a saturated carbon; 26.6; 25.8
O=C(OCCl)N1CCN([N+](=O)[O-])CC1 + hydrogen chloride, Cl = COC(=O)N1CCN([N+](=O)[O-])CC1 + chlorine, ClCl: reverse of the chlorination of a saturated carbon; 28.2; 27.1
methanol, CO + O=C(O)N1CCN([N+](=O)[O-])CC1 = COC(=O)N1CCN([N+](=O)[O-])CC1 + water, O: reverse of the hydrolysis of the C(=O)-O bond; -4.3; -3.1
COC(C)C(Cl)CCN + hydrogen chloride, Cl = COC(C)CCCN + chlorine, ClCl: reverse of the chlorination of a saturated carbon; 31.0; 30.6
CCCC(C)OC + methylamine, CN = COC(C)CCCN + methane, C: reverse of the exchange of groups with methane; -4.6; -1.8
COC(C)CC(Cl)CN + hydrogen chloride, Cl = COC(C)CCCN + chlorine, ClCl: reverse of the chlorination of a saturated carbon; 32.8; 31.9
CC(=O)Oc1c(Cl)cncc1[N+](=O)[O-] + water, O = CC(=O)Oc1ccncc1Cl + nitric acid, O[N+](=O)[O-]: reverse of the nitration of the aromatic ring with nitric acid; 23.3; 21.4
ethane, CC + O=COc1ccncc1Cl = CC(=O)Oc1ccncc1Cl + methane, C: reverse of the exchange of groups with methane; -11.0; -10.7
CC(=O)Oc1c(Cl)cncc1Cl + hydrogen chloride, Cl = CC(=O)Oc1ccncc1Cl + chlorine, ClCl: reverse of the chlorination of the aromatic ring; 26.8; 26.3
O=C(CCl)Oc1ccncc1Cl + hydrogen chloride, Cl = CC(=O)Oc1ccncc1Cl + chlorine, ClCl: reverse of the chlorination of a saturated carbon; 22.1; 21.2